Conformers, calculated (isolated molecules, atoms numbered as in the SMILES, hydrogens last, machine-learned potential, ±0.4 kJ/mol)

COC(=O)[C@@H]1CCC[C@@H](C(C)C)C1:

conformer: shape | relative energy (kJ/mol)
1: C1-O2-C3-O4 0°; O2-C3-C5-C6 170°; C8-C9-C10-C11 69°; C3 on C5 axial; C10 on C9 equatorial | 0.00
2: C1-O2-C3-O4 0°; O2-C3-C5-C6 171°; C8-C9-C10-C11 -179°; C3 on C5 axial; C10 on C9 equatorial | 0.37
3: C1-O2-C3-O4 0°; O2-C3-C5-C6 -48°; C8-C9-C10-C11 68°; C3 on C5 axial; C10 on C9 equatorial | 0.83
4: C1-O2-C3-O4 1°; O2-C3-C5-C6 -162°; C8-C9-C10-C11 179°; C3 on C5 equatorial; C10 on C9 axial | 3.16

CC#CCOCC(C)(C)C:

1: C3-C4-O5-C6 67°; C4-O5-C6-C7 -180°; O5-C6-C7-C8 -180° | 0.00
2: C3-C4-O5-C6 68°; C4-O5-C6-C7 -179°; O5-C6-C7-C8 -60° | 0.01
3: C3-C4-O5-C6 -180°; C4-O5-C6-C7 -180°; O5-C6-C7-C8 -60° | 3.91
4: C3-C4-O5-C6 179°; C4-O5-C6-C7 178°; O5-C6-C7-C8 60° | 3.97

CC(C)(C)[C@@H]1C[C@@H](Cc2ccccc2)CO1:

1: C1-C2-C5-C6 -177°; C6-C7-C8-C9 178°; C7-C8-C9-C10 -100° | 0.00
2: C1-C2-C5-C6 62°; C6-C7-C8-C9 -63°; C7-C8-C9-C10 103° | 0.04
3: C1-C2-C5-C6 175°; C6-C7-C8-C9 -64°; C7-C8-C9-C10 103° | 0.29
4: C1-C2-C5-C6 -66°; C6-C7-C8-C9 176°; C7-C8-C9-C10 -105° | 0.76

CC(C)(C)[C@@H]1C[C@H](Cc2ccccc2)CO1:

1: C1-C2-C5-C6 -61°; C6-C7-C8-C9 65°; C7-C8-C9-C10 72° | 0.00
2: C1-C2-C5-C6 -60°; C6-C7-C8-C9 179°; C7-C8-C9-C10 102° | 0.21
3: C1-C2-C5-C6 -178°; C6-C7-C8-C9 64°; C7-C8-C9-C10 80° | 1.18
4: C1-C2-C5-C6 -60°; C6-C7-C8-C9 65°; C7-C8-C9-C10 -100° | 1.44
5: C1-C2-C5-C6 -60°; C6-C7-C8-C9 -178°; C7-C8-C9-C10 -78° | 1.80

CN(C)CN[C@@H]1CCC[C@@H]2CN[C@H](F)C[C@@H]21:

1: C1-N2-C4-N5 171°; N2-C4-N5-C6 -75°; C4-N5-C6-C7 -77°; N5 on C6 equatorial; C11 on C10 equatorial; C15 on C16 axial; C9 on C10 axial; F14 on C13 equatorial; C6 on C16 equatorial | 0.00
2: C1-N2-C4-N5 67°; N2-C4-N5-C6 -175°; C4-N5-C6-C7 -69°; N5 on C6 equatorial; C11 on C10 equatorial; C15 on C16 axial; C9 on C10 axial; F14 on C13 equatorial; C6 on C16 equatorial | 2.72
3: C1-N2-C4-N5 -63°; N2-C4-N5-C6 -157°; C4-N5-C6-C7 -66°; N5 on C6 equatorial; C11 on C10 equatorial; C15 on C16 axial; C9 on C10 axial; F14 on C13 equatorial; C6 on C16 equatorial | 6.08
4: C1-N2-C4-N5 63°; N2-C4-N5-C6 162°; C4-N5-C6-C7 -80°; N5 on C6 equatorial; C11 on C10 equatorial; C15 on C16 axial; C9 on C10 axial; F14 on C13 equatorial; C6 on C16 equatorial | 7.46

CN(C)CN[C@@H]1CCC[C@@H]2CN[C@H](F)C[C@H]21:

1: C1-N2-C4-N5 169°; N2-C4-N5-C6 -77°; C4-N5-C6-C7 -74° | 0.00
2: C1-N2-C4-N5 -169°; N2-C4-N5-C6 -171°; C4-N5-C6-C7 74° | 8.70
3: C1-N2-C4-N5 -171°; N2-C4-N5-C6 58°; C4-N5-C6-C7 -134° | 9.87
4: C1-N2-C4-N5 -63°; N2-C4-N5-C6 -158°; C4-N5-C6-C7 71° | 12.81
5: C1-N2-C4-N5 169°; N2-C4-N5-C6 99°; C4-N5-C6-C7 -142° | 15.56